Distorted molecules, calculated positions (Å) and forces (eV/Å, ±0.009). Atoms in the order of the SMILES, hydrogens last

CP(C)CS(=O)(=O)O

Energy above the relaxed shape: 0.411 eV

atom x y z Fx Fy Fz
C1 1.259 -0.950 -1.186 -2.361 -0.682 0.020
P2 -0.048 -0.924 0.133 0.152 0.137 -0.148
C3 0.970 -1.208 1.634 0.743 -0.820 -0.917
C4 -0.235 0.916 0.345 -0.412 -0.279 -0.706
S5 -1.492 1.589 -0.719 1.200 -6.883 -0.959
O6 -1.218 1.072 -2.024 -0.247 0.154 0.036
O7 -1.672 2.904 -0.501 -1.012 5.966 1.117
O8 -2.783 0.821 -0.146 0.343 3.110 0.746
H9 1.545 -1.980 -1.316 0.174 -0.318 -0.237
H10 2.074 -0.369 -0.919 1.638 1.126 0.455
H11 0.769 -0.561 -2.082 0.262 -0.151 0.018
H12 0.404 -1.100 2.521 -0.677 0.204 0.850
H13 1.840 -0.564 1.672 0.159 0.225 0.010
H14 1.336 -2.249 1.613 -0.151 0.342 -0.048
H15 -0.550 1.135 1.337 -0.178 0.175 0.905
H16 0.687 1.428 0.130 0.366 0.346 -0.138
H17 -2.771 -0.036 -0.477 0.002 -2.650 -1.005

CP(C)(=O)C/C=C\CCc1ccccc1

Energy above the relaxed shape: 10.822 eV

atom x y z Fx Fy Fz
C1 -1.317 0.076 -3.552 -10.601 13.526 0.770
P2 -1.694 0.656 -1.821 2.702 0.742 -0.401
C3 -3.011 2.048 -1.739 1.458 -10.738 -25.311
O4 -0.407 1.082 -1.176 -0.939 0.111 -0.216
C5 -2.346 -0.796 -1.044 -0.929 -0.665 0.276
C6 -1.453 -2.050 -1.189 -10.757 3.071 -9.903
C7 -0.606 -2.334 -0.421 12.667 -5.862 7.170
C8 0.045 -1.626 0.699 -0.975 5.423 -3.789
C9 1.462 -1.105 0.406 -0.838 0.765 2.274
C10 1.913 -0.133 1.544 0.880 -9.069 -2.443
C11 1.584 1.055 1.491 -3.021 12.941 1.047
C12 1.970 2.081 2.583 -2.040 -2.769 -5.644
C13 2.765 1.651 3.484 4.202 -3.635 7.429
C14 3.191 0.145 3.672 -8.616 5.395 -11.249
C15 2.664 -0.648 2.569 4.202 -0.701 5.790
H16 -2.287 -0.123 -4.042 0.243 -0.491 0.214
H17 -0.729 -0.561 -3.714 8.882 -8.987 -1.827
H18 -1.117 1.163 -4.138 0.234 -2.930 1.479
H19 -3.137 2.110 -0.964 -4.712 2.627 25.481
H20 -3.932 1.437 -2.386 2.165 2.226 2.049
H21 -2.653 2.776 -2.269 1.735 4.344 -2.723
H22 -3.307 -0.959 -1.564 0.050 -0.185 0.623
H23 -2.491 -0.508 0.025 -0.183 -0.450 -0.766
H24 -1.678 -2.732 -2.117 0.300 1.505 1.813
H25 0.095 -3.240 -0.702 -1.637 1.219 0.499
H26 -0.520 -0.624 0.818 0.665 -1.590 0.391
H27 0.062 -2.133 1.532 -0.222 -2.777 4.487
H28 1.436 -0.546 -0.444 -0.550 1.868 -2.352
H29 2.187 -1.803 0.143 1.264 -1.865 0.376
H30 0.951 1.673 0.762 0.892 -2.102 0.356
H31 1.744 3.071 2.342 -0.529 1.399 0.246
H32 3.050 2.249 4.419 -0.159 -0.364 -1.693
H33 3.741 -0.105 4.368 5.214 -2.705 6.611
H34 3.063 -1.690 2.708 -1.046 0.725 -1.057